Bond strengths (calculated, gas phase, 298.15 K, machine-learned potential, ±0.02 eV)

**FCN1C=CC=CC1**

bond	radicals formed	bond dissociation enthalpy (eV)
C-F	fluorine atom ([F]) + [CH2]N1C=CC=CC1	4.579
C-N	[CH2]F + C1=CC[N]C=C1	2.897
C-H	F[CH]N1C=CC=CC1 + hydrogen atom ([H])	4.120
C-H	FCN1[C]=CC=CC1 + hydrogen atom ([H])	4.692
C-H	FCN1C=[C]C=CC1 + hydrogen atom ([H])	4.978
C-H	FCN1C=C[C]=CC1 + hydrogen atom ([H])	4.824
C-H	FCN1C=CC=[C]C1 + hydrogen atom ([H])	4.830
C-H	FCN1[CH]C=CC=C1 + hydrogen atom ([H])	2.932

**COC(=O)n1cccc1**

bond	radicals formed	bond dissociation enthalpy (eV)
C-O	methyl radical ([CH3]) + [O]C(=O)n1cccc1	3.864
C-O	methoxy radical (C[O]) + O=[C]n1cccc1	4.406
C-N	CO[C]=O + C1=C[N]C=C1	3.892
C-H	[CH2]OC(=O)n1cccc1 + hydrogen atom ([H])	4.337
C-H	COC(=O)n1[c]ccc1 + hydrogen atom ([H])	5.243
C-H	COC(=O)n1c[c]cc1 + hydrogen atom ([H])	5.174

**Sc1cc(Br)ccn1**

bond	radicals formed	bond dissociation enthalpy (eV)
C-S	sulfanyl radical ([SH]) + Brc1c[c]ncc1	3.684
C-Br	Sc1c[c]ccn1 + bromine atom ([Br])	3.517
S-H	[S]c1cc(Br)ccn1 + hydrogen atom ([H])	3.765
C-H	Sc1[c]c(Br)ccn1 + hydrogen atom ([H])	4.979
C-H	Sc1cc(Br)[c]cn1 + hydrogen atom ([H])	5.009
C-H	Sc1cc(Br)c[c]n1 + hydrogen atom ([H])	4.684

**CSC1CCCC1C#N**

bond	radicals formed	bond dissociation enthalpy (eV)
C-S	methyl radical ([CH3]) + N#CC1CCCC1[S]	3.234
C-S	C[S] + N#CC1[CH]CCC1	3.071
C-C	CSC1[CH]CCC1 + [C]#N	5.090
C-H	[CH2]SC1CCCC1C#N + hydrogen atom ([H])	4.082
C-H	CS[C]1CCCC1C#N + hydrogen atom ([H])	3.944
C-H	CSC1[CH]CCC1C#N + hydrogen atom ([H])	4.174
C-H	CSC1C[CH]CC1C#N + hydrogen atom ([H])	4.192
C-H	CSC1CC[CH]C1C#N + hydrogen atom ([H])	4.263
C-H	CSC1CCC[C]1C#N + hydrogen atom ([H])	3.827

**C#CCCCCSC**

bond	radicals formed	bond dissociation enthalpy (eV)
C-C	[C]#C + [CH2]CCCSC	5.450
C-C	C#C[CH2] + [CH2]CCSC	3.423
C-C	C#CC[CH2] + [CH2]CSC	3.883
C-C	C#CCC[CH2] + [CH2]SC	3.555
C-S	C#CCCC[CH2] + C[S]	3.169
C-S	C#CCCCC[S] + methyl radical ([CH3])	3.182
C-H	[C]#CCCCCSC + hydrogen atom ([H])	5.767
C-H	C#C[CH]CCCSC + hydrogen atom ([H])	3.858
C-H	C#CC[CH]CCSC + hydrogen atom ([H])	4.373
C-H	C#CCC[CH]CSC + hydrogen atom ([H])	4.237
C-H	C#CCCC[CH]SC + hydrogen atom ([H])	4.021
C-H	C#CCCCCS[CH2] + hydrogen atom ([H])	4.048

**C=C(C)CC(CN)OC**

bond	radicals formed	bond dissociation enthalpy (eV)
C-C	C=[C]CC(CN)OC + methyl radical ([CH3])	4.288
C-C	C=[C]C + [CH2]C(CN)OC	4.235
C-C	[CH2]C(=C)C + CO[CH]CN	3.134
C-C	C=C(C)C[CH]OC + [CH2]N	3.409
C-N	[CH2]C(CC(=C)C)OC + amino radical ([NH2])	3.755
C-O	C=C(C)C[CH]CN + methoxy radical (C[O])	3.750
C-O	C=C(C)CC([O])CN + methyl radical ([CH3])	3.604
C-H	[CH]=C(C)CC(CN)OC + hydrogen atom ([H])	4.843
C-H	[CH2]C(=C)CC(CN)OC + hydrogen atom ([H])	3.814
C-H	C=C(C)[CH]C(CN)OC + hydrogen atom ([H])	3.737
C-H	C=C(C)C[C](CN)OC + hydrogen atom ([H])	4.121
C-H	C=C(C)CC([CH]N)OC + hydrogen atom ([H])	3.946
N-H	C=C(C)CC(C[NH])OC + hydrogen atom ([H])	4.332
C-H	[CH2]OC(CN)CC(=C)C + hydrogen atom ([H])	4.135